## Conformers, calculated (isolated molecules, atoms numbered as in the SMILES, hydrogens last, ±0.004 eV)

### Nc1cnnc(OC(F)(F)F)c1

conformer: shape, energy above the lowest (eV)
1: H13-N1-C2-C3 21°; N5-C6-O7-C8 1°; C6-O7-C8-F9 -63°, 0.000
2: H13-N1-C2-C3 162°; N5-C6-O7-C8 -175°; C6-O7-C8-F9 58°, 0.075

### Nc1cnnc(S(N)(=O)=O)c1NCB(O)O

1: H17-N1-C2-C3 19°; N5-C6-S7-N8 -12°; C6-S7-N8-H20 -70°; C6-C11-N12-C13 125°; C11-N12-C13-B14 -63°; hydrogen bond N12-H···O10 2.22 Å; hydrogen bond O16-H···O9 1.84 Å, 0.000
2: H17-N1-C2-C3 -22°; N5-C6-S7-N8 9°; C6-S7-N8-H20 -58°; C6-C11-N12-C13 -103°; C11-N12-C13-B14 168°; hydrogen bond N12-H···O10 2.28 Å, 0.130
3: H17-N1-C2-C3 -157°; N5-C6-S7-N8 8°; C6-S7-N8-H20 -59°; C6-C11-N12-C13 -106°; C11-N12-C13-B14 163°; hydrogen bond N12-H···O10 2.28 Å, 0.219